Relaxed molecules, calculated positions (Å). Atoms in the order of the SMILES, hydrogens last

atom	x (Å)	y (Å)	z (Å)
C1	-2.409	-0.888	-0.435
C2	-1.479	-0.341	0.349
C3	-0.133	0.077	-0.144
S4	1.151	-0.968	0.660
C5	0.708	-2.517	0.026
C6	1.488	-3.606	0.128
C7	1.043	-4.865	-0.370
N8	0.692	-5.892	-0.777
C9	0.202	1.571	0.082
C10	-0.888	2.398	-0.602
C11	1.544	1.901	-0.569
C12	0.251	1.929	1.566
H13	-2.232	-1.039	-1.492
H14	-3.369	-1.191	-0.043
H15	-1.672	-0.209	1.407
H16	-0.064	-0.119	-1.216
H17	-0.269	-2.586	-0.437
H18	2.466	-3.574	0.586
H19	-0.645	3.457	-0.526
H20	-1.861	2.235	-0.142
H21	-0.966	2.142	-1.660
H22	1.734	2.973	-0.493
H23	2.370	1.377	-0.091
H24	1.539	1.632	-1.627
H25	0.477	2.990	1.672
H26	-0.703	1.743	2.058
H27	1.023	1.369	2.094

Bonds of each atom but hydrogen, with their lengths:
C1: C2 1.334, H13 1.082, H14 1.080
C2: C1 1.334, C3 1.493, H15 1.084
C3: C2 1.493, S4 1.840, C9 1.548, H16 1.092
S4: C3 1.840, C5 1.731
C5: S4 1.731, C6 1.343, H17 1.083
C6: C5 1.343, C7 1.425, H18 1.080
C7: C6 1.425, N8 1.159
N8: C7 1.159
C9: C3 1.548, C10 1.530, C11 1.528, C12 1.527
C10: C9 1.530, H19 1.089, H20 1.089, H21 1.091
C11: C9 1.528, H22 1.091, H23 1.089, H24 1.092
C12: C9 1.527, H25 1.090, H26 1.089, H27 1.090

Double bonds: C1=C2, C5=C6
Triple bond: C7#N8

SMILES: C=C[C@H](S/C=C/C#N)C(C)(C)C

atom	x (Å)	y (Å)	z (Å)
Cl1	-5.169	0.704	1.675
C2	-3.531	0.146	1.731
C3	-2.866	0.094	2.949
C4	-1.554	-0.354	2.983
C5	-0.883	-0.737	1.816
C6	0.509	-1.200	1.903
C7	1.505	-0.943	1.033
C8	1.441	-0.079	-0.132
C9	2.464	0.048	-0.991
C10	2.473	0.894	-2.201
C11	1.922	0.337	-3.496
C12	1.210	1.452	-2.785
C13	-1.590	-0.698	0.609
C14	-2.905	-0.258	0.560
H15	-3.373	0.400	3.852
H16	-1.032	-0.398	3.930
H17	0.748	-1.791	2.779
H18	2.472	-1.388	1.238
H19	0.543	0.504	-0.283
H20	3.366	-0.530	-0.808
H21	3.357	1.506	-2.318
H22	2.449	0.562	-4.411
H23	1.476	-0.645	-3.448
H24	0.276	1.216	-2.299
H25	1.255	2.439	-3.217
H26	-1.114	-1.045	-0.298
H27	-3.448	-0.236	-0.375

Bonds of each atom but hydrogen, with their lengths:
Cl1: C2 1.731
C2: Cl1 1.731, C3 1.389, C14 1.388
C3: C2 1.389, C4 1.387, H15 1.080
C4: C3 1.387, C5 1.400, H16 1.082
C5: C4 1.400, C6 1.470, C13 1.399
C6: C5 1.470, C7 1.347, H17 1.083
C7: C6 1.347, C8 1.452, H18 1.084
C8: C7 1.452, C9 1.342, H19 1.081
C9: C8 1.342, C10 1.476, H20 1.087
C10: C9 1.476, C11 1.514, C12 1.499, H21 1.082
C11: C10 1.514, C12 1.502, H22 1.080, H23 1.080
C12: C10 1.499, C11 1.502, H24 1.079, H25 1.078
C13: C5 1.399, C14 1.388, H26 1.081
C14: C2 1.388, C13 1.388, H27 1.081

Double bonds: C6=C7, C8=C9
Aromatic bonds: C2:C3, C2:C14, C3:C4, C4:C5, C5:C13, C13:C14

SMILES: Clc1ccc(/C=C\C=C\C2CC2)cc1

atom	x (Å)	y (Å)	z (Å)
N1	1.902	-5.010	1.127
C2	1.300	-3.781	0.853
C3	2.020	-2.763	0.220
C4	1.413	-1.563	-0.106
C5	0.062	-1.331	0.179
C6	-0.632	-0.084	-0.153
C7	-0.139	0.947	-0.852
C8	-0.873	2.199	-1.137
C9	-2.028	2.653	-0.293
C10	-0.714	3.385	-0.222
C11	-0.632	4.752	-0.814
Cl12	1.027	5.109	-1.402
C13	-0.646	-2.355	0.812
C14	-0.044	-3.561	1.145
H15	2.900	-4.965	1.243
H16	1.471	-5.523	1.879
H17	3.065	-2.918	-0.014
H18	2.005	-0.794	-0.582
H19	-1.654	-0.019	0.203
H20	0.869	0.901	-1.248
H21	-0.929	2.466	-2.187
H22	-2.852	3.144	-0.790
H23	-2.305	2.055	0.561
H24	-0.118	3.222	0.665
H25	-0.870	5.528	-0.092
H26	-1.289	4.847	-1.674
H27	-1.691	-2.204	1.048
H28	-0.623	-4.338	1.628

Bonds of each atom but hydrogen, with their lengths:
N1: C2 1.396, H15 1.006, H16 1.007
C2: N1 1.396, C3 1.398, C14 1.393
C3: C2 1.398, C4 1.384, H17 1.082
C4: C3 1.384, C5 1.400, H18 1.081
C5: C4 1.400, C6 1.465, C13 1.397
C6: C5 1.465, C7 1.340, H19 1.084
C7: C6 1.340, C8 1.479, H20 1.084
C8: C7 1.479, C9 1.501, C10 1.506, H21 1.085
C9: C8 1.501, C10 1.506, H22 1.080, H23 1.079
C10: C8 1.506, C9 1.506, C11 1.492, H24 1.081
C11: C10 1.492, Cl12 1.796, H25 1.086, H26 1.086
Cl12: C11 1.796
C13: C5 1.397, C14 1.388, H27 1.082
C14: C2 1.393, C13 1.388, H28 1.083

Double bond: C6=C7
Aromatic bonds: C2:C3, C2:C14, C3:C4, C4:C5, C5:C13, C13:C14

SMILES: Nc1ccc(/C=C/[C@H]2C[C@@H]2CCl)cc1

atom	x (Å)	y (Å)	z (Å)
N1	-1.323	2.372	0.138
C2	0.050	2.553	0.627
Si3	0.589	0.992	1.520
C4	0.340	-0.472	0.391
C5	-0.911	-1.097	0.290
C6	-1.120	-2.147	-0.597
C7	-0.078	-2.593	-1.404
C8	1.171	-1.988	-1.319
C9	1.375	-0.939	-0.429
H10	-1.655	3.207	-0.325
H11	-1.355	1.628	-0.547
H12	0.058	3.377	1.343
H13	0.777	2.806	-0.156
H14	-0.220	0.813	2.742
H15	2.023	1.091	1.872
H16	-1.729	-0.761	0.916
H17	-2.092	-2.617	-0.658
H18	-0.239	-3.412	-2.092
H19	1.984	-2.335	-1.942
H20	2.355	-0.481	-0.370

Bonds of each atom but hydrogen, with their lengths:
N1: C2 1.469, H10 1.011, H11 1.012
C2: N1 1.469, Si3 1.877, H12 1.092, H13 1.098
Si3: C2 1.877, C4 1.865, H14 1.476, H15 1.480
C4: Si3 1.865, C5 1.402, C9 1.401
C5: C4 1.402, C6 1.390, H16 1.083
C6: C5 1.390, C7 1.391, H17 1.081
C7: C6 1.391, C8 1.390, H18 1.082
C8: C7 1.390, C9 1.391, H19 1.081
C9: C4 1.401, C8 1.391, H20 1.083

Aromatic bonds: C4:C5, C4:C9, C5:C6, C6:C7, C7:C8, C8:C9

SMILES: NC[SiH2]c1ccccc1

atom	x (Å)	y (Å)	z (Å)
C1	-2.159	-0.159	-3.584
C2	-2.318	-0.371	-2.281
C3	-1.552	-1.350	-1.433
N4	-1.234	-0.707	-0.181
C5	-0.614	-1.454	0.819
C6	0.094	-0.925	1.824
C7	0.337	0.539	1.977
C8	1.055	1.055	3.242
C9	1.739	2.129	2.369
C10	1.451	1.241	1.141
S11	-0.127	-2.139	-2.278
C12	1.037	-0.766	-2.252
H13	-1.422	-0.707	-4.155
H14	-2.776	0.560	-4.102
H15	-3.068	0.187	-1.729
H16	-2.197	-2.205	-1.211
H17	-0.846	0.216	-0.302
H18	-0.771	-2.522	0.742
H19	0.510	-1.597	2.562
H20	-0.596	1.095	1.845
H21	1.779	0.317	3.588
H22	0.444	1.379	4.081
H23	1.152	3.046	2.339
H24	2.775	2.379	2.584
H25	2.272	0.550	0.951
H26	1.168	1.729	0.208
H27	0.649	0.095	-2.792
H28	1.280	-0.493	-1.227
H29	1.940	-1.119	-2.744

Bonds of each atom but hydrogen, with their lengths:
C1: C2 1.330, H13 1.081, H14 1.080
C2: C1 1.330, C3 1.505, H15 1.086
C3: C2 1.505, N4 1.443, S11 1.835, H16 1.094
N4: C3 1.443, C5 1.394, H17 1.009
C5: N4 1.394, C6 1.338, H18 1.082
C6: C5 1.338, C7 1.492, H19 1.081
C7: C6 1.492, C8 1.543, C10 1.560, H20 1.094
C8: C7 1.543, C9 1.544, H21 1.090, H22 1.087
C9: C8 1.544, C10 1.543, H23 1.089, H24 1.087
C10: C7 1.560, C9 1.543, H25 1.090, H26 1.090
S11: C3 1.835, C12 1.800
C12: S11 1.800, H27 1.088, H28 1.088, H29 1.087

Double bonds: C1=C2, C5=C6

SMILES: C=C[C@H](N/C=C\C1CCC1)SC

atom	x (Å)	y (Å)	z (Å)
C1	0.308	-1.827	2.551
C2	0.176	-0.654	1.936
C3	1.086	-0.188	0.840
N4	0.362	0.087	-0.387
C5	-0.202	1.268	-0.665
S6	-0.057	2.653	0.251
N7	-0.970	1.289	-1.798
N8	-0.920	0.214	-2.697
H9	-0.358	-2.127	3.346
H10	1.099	-2.515	2.280
H11	-0.616	0.033	2.211
H12	1.585	0.736	1.129
H13	1.839	-0.946	0.626
H14	0.129	-0.668	-1.013
H15	-1.209	2.212	-2.121
H16	-1.861	-0.031	-2.970
H17	-0.390	0.463	-3.522

Bonds of each atom but hydrogen, with their lengths:
C1: C2 1.331, H9 1.080, H10 1.083
C2: C1 1.331, C3 1.499, H11 1.084
C3: C2 1.499, N4 1.451, H12 1.089, H13 1.090
N4: C3 1.451, C5 1.338, H14 1.008
C5: N4 1.338, S6 1.667, N7 1.369
S6: C5 1.667
N7: C5 1.369, N8 1.402, H15 1.007
N8: N7 1.402, H16 1.010, H17 1.012

Double bonds: C1=C2, C5=S6

SMILES: C=CCNC(=S)NN